Conformers (computed, isolated molecules, atoms numbered as in the SMILES, hydrogens last, ±0.1 kcal/mol)

FCSCC(F)F:

conformer: shape | ΔE (kcal/mol)
- 1: F1-C2-S3-C4 71°; C2-S3-C4-C5 85°; S3-C4-C5-F6 174° | 0.00
- 2: F1-C2-S3-C4 -69°; C2-S3-C4-C5 -87°; S3-C4-C5-F6 -59° | 1.10
- 3: F1-C2-S3-C4 87°; C2-S3-C4-C5 -63°; S3-C4-C5-F6 79° | 1.19
- 4: F1-C2-S3-C4 -69°; C2-S3-C4-C5 143°; S3-C4-C5-F6 62° | 1.68
- 5: F1-C2-S3-C4 69°; C2-S3-C4-C5 169°; S3-C4-C5-F6 -63° | 2.95

FCSCC1CC1:

- 1: F1-C2-S3-C4 66°; C2-S3-C4-C5 61°; S3-C4-C5-C6 -93° | 0.00
- 2: F1-C2-S3-C4 76°; C2-S3-C4-C5 -76°; S3-C4-C5-C6 -152° | 0.63
- 3: F1-C2-S3-C4 -72°; C2-S3-C4-C5 179°; S3-C4-C5-C6 149° | 0.82
- 4: F1-C2-S3-C4 82°; C2-S3-C4-C5 -68°; S3-C4-C5-C6 91° | 0.84
- 5: F1-C2-S3-C4 -68°; C2-S3-C4-C5 -66°; S3-C4-C5-C6 -76° | 0.91

FCSCS:

- 1: F1-C2-S3-C4 -70°; C2-S3-C4-S5 -64°; S3-C4-S5-H10 -60° | 0.00
- 2: F1-C2-S3-C4 -65°; C2-S3-C4-S5 -59°; S3-C4-S5-H10 90° | 0.94
- 3: F1-C2-S3-C4 -71°; C2-S3-C4-S5 -72°; S3-C4-S5-H10 160° | 1.22
- 4: F1-C2-S3-C4 -74°; C2-S3-C4-S5 84°; S3-C4-S5-H10 -57° | 1.60
- 5: F1-C2-S3-C4 -72°; C2-S3-C4-S5 -175°; S3-C4-S5-H10 65° | 1.74

FCSCc1ccc(C(F)(F)F)cc1:

- 1: F1-C2-S3-C4 -65°; C2-S3-C4-C5 -59°; S3-C4-C5-C6 104°; C7-C8-C9-F10 29° | 0.00
- 2: F1-C2-S3-C4 70°; C2-S3-C4-C5 179°; S3-C4-C5-C6 -96°; C7-C8-C9-F10 -31° | 1.55
- 3: F1-C2-S3-C4 74°; C2-S3-C4-C5 -96°; S3-C4-C5-C6 -95°; C7-C8-C9-F10 -28° | 2.28
- 4: F1-C2-S3-C4 -168°; C2-S3-C4-C5 -61°; S3-C4-C5-C6 -64°; C7-C8-C9-F10 150° | 5.11
- 5: F1-C2-S3-C4 168°; C2-S3-C4-C5 61°; S3-C4-C5-C6 66°; C7-C8-C9-F10 -92° | 5.12

FCSCc1ccco1:

- 1: F1-C2-S3-C4 70°; C2-S3-C4-C5 63°; S3-C4-C5-C6 -103° | 0.00
- 2: F1-C2-S3-C4 -70°; C2-S3-C4-C5 -77°; S3-C4-C5-C6 -104° | 0.84
- 3: F1-C2-S3-C4 84°; C2-S3-C4-C5 -57°; S3-C4-C5-C6 -88° | 1.86
- 4: F1-C2-S3-C4 -84°; C2-S3-C4-C5 54°; S3-C4-C5-C6 -112° | 1.88
- 5: F1-C2-S3-C4 -73°; C2-S3-C4-C5 174°; S3-C4-C5-C6 98° | 2.16

Fc1ccc(CSCC2CCC2)cc1:

- 1: C4-C5-C6-S7 -67°; C5-C6-S7-C8 -58°; C6-S7-C8-C9 -69°; S7-C8-C9-C10 -168° | 0.00
- 2: C4-C5-C6-S7 -116°; C5-C6-S7-C8 62°; C6-S7-C8-C9 -86°; S7-C8-C9-C10 -166° | 0.44
- 3: C4-C5-C6-S7 -129°; C5-C6-S7-C8 57°; C6-S7-C8-C9 81°; S7-C8-C9-C10 -179° | 0.44
- 4: C4-C5-C6-S7 -109°; C5-C6-S7-C8 62°; C6-S7-C8-C9 -178°; S7-C8-C9-C10 171° | 0.62
- 5: C4-C5-C6-S7 -110°; C5-C6-S7-C8 61°; C6-S7-C8-C9 175°; S7-C8-C9-C10 -69° | 0.73